Calculated torsional profiles of [C-]#[N+]CN(C)C (isolated molecules, the rest relaxed at each angle, atoms numbered as in the SMILES, hydrogens last, from a machine-learned potential, ±0.1 kcal/mol)

N2-C3-N4-C5 angle (degrees): relative energy (kcal/mol)
- -150: 4.2
- -120: 6.4
- -90: 2.4
- -60: 0.0
- -30: 4.0
- 0: 8.8
- 30: 4.0
- 60: 0.0
- 90: 2.4
- 120: 6.4
- 150: 4.2
- 180: 3.3